# Bond dissociation enthalpies (computed, isolated molecules, 298.15 K, ±2 kJ/mol)

## NC(=O)c1cnc(N)nc1

bond	radicals formed	bond dissociation enthalpy (kJ/mol)
C-N	[NH2] + Nc1ncc([C]=O)cn1	408.0
C-C	N[C]=O + Nc1nc[c]cn1	433.6
C-H	NC(=O)c1[c]nc(N)nc1 + [H]	435.2
N-H	[NH]c1ncc(C(N)=O)cn1 + [H]	441.4
N-H	[NH]C(=O)c1cnc(N)nc1 + [H]	460.8
C-N	NC(=O)c1cn[c]nc1 + [NH2]	474.0

## c1noc2c1COCC2

bond	radicals formed	bond dissociation enthalpy (kJ/mol)
C-H	[CH]1OCCc2oncc21 + [H]	363.3
C-H	[CH]1COCc2cnoc21 + [H]	370.6
C-H	[CH]1Cc2oncc2CO1 + [H]	406.6
C-H	[c]1noc2c1COCC2 + [H]	487.3